Bonds broken and formed, computed (isolated molecules, 298.15 K, bond dissociation enthalpies in kJ/mol, from a machine-learned potential, ±2 kJ/mol):

CCC1CCCC(c2ccccc2)N1 + O → CO + CC1CCCC(c2ccccc2)N1; broken C-C in CCC1CCCC(c2ccccc2)N1 376.2, O-H in O 496.4; formed C-O in CO 384.1, C-H in CC1CCCC(c2ccccc2)N1 427.8; ΔH 872.6 - 811.9 = 60.7 kJ/mol

CC(C)c1cscc1C(F)(F)F + BrBr → CC(Br)c1cscc1C(F)(F)F + CBr; broken C-C in CC(C)c1cscc1C(F)(F)F 320.5, Br-Br in BrBr 192.5; formed C-Br in CC(Br)c1cscc1C(F)(F)F 240.9, C-Br in CBr 293.5; ΔH 513.0 - 534.4 = -21.4 kJ/mol